# Calculated enthalpies of isomers of C6H9FO3 (isolated molecules, 298.15 K, ±0.009 eV)

isomer: enthalpy above the lowest of these (eV)
CO[C@@H](O)/C=C/C(=O)CF: 0.000
CO[C@@H](O)/C=C\C(=O)CF: 0.030